**Proton affinities of CN=C([SiH3])COC(C)=O, computed (isolated molecules, 298.15 K, ±0.02 eV)**

ion formed: atom, proton affinity (eV)
C[NH+]=C([SiH3])COC(C)=O: N, 9.900